One bond to hydrogen stretched or pressed: calculated positions (Å) and forces (eV/Å, ±0.009); atoms in the order of the SMILES, hydrogens last

| molecule | bond | relaxed length (Å) | length (Å) | force on H, away from its neighbour (eV/Å) | energy above the relaxed shape (eV) |
| --- | --- | --- | --- | --- | --- |
| CC(=O)OCC(=S)OCC(C)C | C1–H13 | 1.09 | 0.96 | 6.38 | 0.36 |
| O=C=C(CCF)Cc1ccccc1 | C7–H19 | 1.08 | 1.31 | -3.87 | 0.52 |

CC(=O)OCC(=S)OCC(C)C

| atom | x (Å) | y (Å) | z (Å) | Fx (eV/Å) | Fy (eV/Å) | Fz (eV/Å) |
| --- | --- | --- | --- | --- | --- | --- |
| C1 | 1.93 | 2.48 | -1.87 | 4.18 | 2.23 | 3.76 |
| C2 | 2.05 | 1.56 | -0.69 | 0.09 | 0.10 | 0.09 |
| O3 | 1.69 | 1.81 | 0.43 | 0.00 | -0.03 | 0.00 |
| O4 | 2.61 | 0.39 | -1.04 | -0.01 | 0.01 | -0.01 |
| C5 | 2.70 | -0.57 | 0.00 | 0.04 | -0.01 | -0.01 |
| C6 | 1.40 | -1.27 | 0.31 | -0.04 | -0.02 | 0.01 |
| S7 | 1.35 | -2.45 | 1.44 | 0.01 | 0.01 | -0.01 |
| O8 | 0.41 | -0.82 | -0.43 | 0.02 | -0.01 | 0.00 |
| C9 | -0.91 | -1.36 | -0.23 | 0.01 | 0.01 | -0.01 |
| C10 | -1.65 | -0.65 | 0.88 | -0.02 | 0.01 | -0.02 |
| C11 | -3.00 | -1.33 | 1.08 | -0.01 | 0.03 | 0.00 |
| C12 | -1.82 | 0.83 | 0.57 | -0.01 | -0.01 | -0.01 |
| H13 | 1.27 | 2.12 | -2.46 | -4.39 | -2.35 | -3.99 |
| H14 | 1.63 | 3.46 | -1.53 | 0.08 | 0.03 | 0.06 |
| H15 | 2.87 | 2.53 | -2.40 | 0.06 | 0.04 | 0.08 |
| H16 | 3.43 | -1.31 | -0.33 | -0.01 | 0.01 | 0.01 |
| H17 | 3.06 | -0.10 | 0.92 | 0.00 | 0.00 | 0.00 |
| H18 | -1.41 | -1.20 | -1.19 | 0.00 | 0.00 | 0.00 |
| H19 | -0.82 | -2.43 | -0.04 | 0.00 | -0.01 | 0.01 |
| H20 | -1.06 | -0.76 | 1.79 | 0.01 | 0.00 | 0.02 |
| H21 | -2.87 | -2.38 | 1.35 | 0.00 | -0.03 | 0.00 |
| H22 | -3.56 | -0.85 | 1.87 | 0.00 | 0.00 | 0.00 |
| H23 | -3.59 | -1.28 | 0.16 | 0.00 | 0.00 | 0.00 |
| H24 | -0.85 | 1.32 | 0.45 | 0.01 | 0.01 | 0.00 |
| H25 | -2.40 | 0.97 | -0.34 | 0.01 | 0.00 | 0.01 |
| H26 | -2.35 | 1.33 | 1.38 | 0.00 | 0.00 | 0.00 |

O=C=C(CCF)Cc1ccccc1

| atom | x (Å) | y (Å) | z (Å) | Fx (eV/Å) | Fy (eV/Å) | Fz (eV/Å) |
| --- | --- | --- | --- | --- | --- | --- |
| O1 | 3.03 | -2.63 | -0.63 | -0.03 | 0.02 | -0.01 |
| C2 | 1.99 | -2.09 | -0.59 | 0.05 | -0.03 | 0.02 |
| C3 | 0.82 | -1.49 | -0.54 | 0.10 | -0.05 | 0.14 |
| C4 | 0.16 | -1.04 | -1.81 | -0.03 | 0.00 | 0.02 |
| C5 | -1.06 | -1.86 | -2.19 | 0.01 | -0.02 | 0.00 |
| F6 | -2.06 | -1.69 | -1.23 | 0.01 | 0.00 | 0.00 |
| C7 | 0.21 | -1.19 | 0.82 | 1.93 | -1.17 | 2.35 |
| C8 | 0.03 | 0.29 | 1.03 | 0.15 | -0.08 | 0.13 |
| C9 | -1.22 | 0.89 | 0.88 | 0.01 | -0.05 | 0.00 |
| C10 | -1.37 | 2.26 | 1.04 | 0.00 | 0.02 | 0.00 |
| C11 | -0.27 | 3.05 | 1.36 | -0.02 | 0.02 | -0.01 |
| C12 | 0.98 | 2.46 | 1.51 | -0.01 | -0.02 | -0.01 |
| C13 | 1.13 | 1.09 | 1.34 | 0.01 | 0.03 | -0.02 |
| H14 | -0.14 | 0.00 | -1.72 | 0.00 | 0.02 | -0.01 |
| H15 | 0.86 | -1.10 | -2.65 | 0.00 | 0.00 | 0.01 |
| H16 | -0.83 | -2.92 | -2.23 | 0.00 | 0.01 | 0.00 |
| H17 | -1.47 | -1.53 | -3.14 | -0.01 | 0.00 | -0.01 |
| H18 | -0.76 | -1.69 | 0.89 | 0.11 | -0.08 | 0.14 |
| H19 | 0.97 | -1.69 | 1.76 | -2.27 | 1.42 | -2.79 |
| H20 | -2.07 | 0.27 | 0.62 | -0.01 | -0.01 | 0.00 |
| H21 | -2.35 | 2.71 | 0.92 | 0.02 | -0.01 | 0.00 |
| H22 | -0.39 | 4.12 | 1.49 | 0.00 | -0.02 | 0.00 |
| H23 | 1.84 | 3.07 | 1.76 | 0.01 | 0.01 | 0.00 |
| H24 | 2.10 | 0.63 | 1.46 | -0.01 | -0.01 | 0.01 |